Bond dissociation enthalpy by substituent (computed, isolated molecules, 298.15 K, machine-learned potential, ±2 kJ/mol)

substituent: molecule | product | bond dissociation enthalpy (kJ/mol)
methylthio: CSCC(Cl)C(F)F | CSC[CH]C(F)F + [Cl] | 342.4
formyl: O=CCC(Cl)C(F)F | O=CC[CH]C(F)F + [Cl] | 345.4
mercapto: FC(F)C(Cl)CS | FC(F)[CH]CS + [Cl] | 346.6
H: CC(Cl)C(F)F | C[CH]C(F)F + [Cl] | 349.9
ethyl: CCCC(Cl)C(F)F | CCC[CH]C(F)F + [Cl] | 351.1
4-methoxyphenyl: COc1ccc(CC(Cl)C(F)F)cc1 | COc1ccc(C[CH]C(F)F)cc1 + [Cl] | 351.9

vinyl: C=CCN(C)C(=O)CC(N)=O | [CH2]C=C + C[N]C(=O)CC(N)=O | 323.2
ethynyl: C#CCN(C)C(=O)CC(N)=O | C#C[CH2] + C[N]C(=O)CC(N)=O | 325.4
phenyl: CN(Cc1ccccc1)C(=O)CC(N)=O | C[N]C(=O)CC(N)=O + [CH2]c1ccccc1 | 332.3
cyano: CN(CC#N)C(=O)CC(N)=O | C[N]C(=O)CC(N)=O + [CH2]C#N | 336.6
formyl: CN(CC=O)C(=O)CC(N)=O | C[N]C(=O)CC(N)=O + [CH2]C=O | 349.4
methylthio: CSCN(C)C(=O)CC(N)=O | [CH2]SC + C[N]C(=O)CC(N)=O | 355.4
dimethylamino: CN(C)CN(C)C(=O)CC(N)=O | [CH2]N(C)C + C[N]C(=O)CC(N)=O | 358.5
mercapto: CN(CS)C(=O)CC(N)=O | C[N]C(=O)CC(N)=O + [CH2]S | 359.6
carboxy: CN(CC(=O)O)C(=O)CC(N)=O | C[N]C(=O)CC(N)=O + [CH2]C(=O)O | 362.3
acetyl: CC(=O)CN(C)C(=O)CC(N)=O | [CH2]C(C)=O + C[N]C(=O)CC(N)=O | 362.4
amino: CN(CN)C(=O)CC(N)=O | C[N]C(=O)CC(N)=O + [CH2]N | 364.0
methoxycarbonyl: COC(=O)CN(C)C(=O)CC(N)=O | [CH2]C(=O)OC + C[N]C(=O)CC(N)=O | 367.0
acetamido: CC(=O)NCN(C)C(=O)CC(N)=O | [CH2]NC(C)=O + C[N]C(=O)CC(N)=O | 370.7
cyclopropyl: CN(CC1CC1)C(=O)CC(N)=O | C[N]C(=O)CC(N)=O + [CH2]C1CC1 | 372.2
carbamoyl: CN(CC(N)=O)C(=O)CC(N)=O | C[N]C(=O)CC(N)=O + [CH2]C(N)=O | 372.3
H: CN(C)C(=O)CC(N)=O | [CH3] + C[N]C(=O)CC(N)=O | 375.7
chloro: CN(CCl)C(=O)CC(N)=O | C[N]C(=O)CC(N)=O + [CH2]Cl | 379.9
methyl: CCN(C)C(=O)CC(N)=O | [CH2]C + C[N]C(=O)CC(N)=O | 380.7
trifluoromethyl: CN(CC(F)(F)F)C(=O)CC(N)=O | C[N]C(=O)CC(N)=O + [CH2]C(F)(F)F | 381.7
ethyl: CCCN(C)C(=O)CC(N)=O | [CH2]CC + C[N]C(=O)CC(N)=O | 383.1
methoxy: COCN(C)C(=O)CC(N)=O | [CH2]OC + C[N]C(=O)CC(N)=O | 383.9
tert-butyl: CN(CC(C)(C)C)C(=O)CC(N)=O | C[N]C(=O)CC(N)=O + [CH2]C(C)(C)C | 384.0
nitro: CN(C[N+](=O)[O-])C(=O)CC(N)=O | C[N]C(=O)CC(N)=O + [CH2][N+](=O)[O-] | 384.3
acetoxy: CC(=O)OCN(C)C(=O)CC(N)=O | [CH2]OC(C)=O + C[N]C(=O)CC(N)=O | 384.6
bromo: CN(CBr)C(=O)CC(N)=O | C[N]C(=O)CC(N)=O + [CH2]Br | 386.0
isopropyl: CC(C)CN(C)C(=O)CC(N)=O | [CH2]C(C)C + C[N]C(=O)CC(N)=O | 387.3
benzyl: CN(CCc1ccccc1)C(=O)CC(N)=O | C[N]C(=O)CC(N)=O + [CH2]Cc1ccccc1 | 391.7
aminomethyl: CN(CCN)C(=O)CC(N)=O | C[N]C(=O)CC(N)=O + [CH2]CN | 392.0
hydroxy: CN(CO)C(=O)CC(N)=O | C[N]C(=O)CC(N)=O + [CH2]O | 395.0
hydroxymethyl: CN(CCO)C(=O)CC(N)=O | C[N]C(=O)CC(N)=O + [CH2]CO | 395.1
methylsulfonyl: CN(CS(C)(=O)=O)C(=O)CC(N)=O | C[N]C(=O)CC(N)=O + [CH2]S(C)(=O)=O | 395.6
fluoro: CN(CF)C(=O)CC(N)=O | C[N]C(=O)CC(N)=O + [CH2]F | 402.8